Calculated bond strengths (isolated molecules, 298.15 K, ±2 kJ/mol)

**N#CC(Br)Cc1ccc(F)cc1**

| bond | radicals formed | bond dissociation enthalpy (kJ/mol) |
| --- | --- | --- |
| C-F | N#CC(Br)Cc1cc[c]cc1 + fluorine atom, [F] | 529 |
| C-H | N#CC(Br)Cc1c[c]c(F)cc1 + hydrogen atom, [H] | 483 |
| C-C | [C]#N + Fc1ccc(C[CH]Br)cc1 | 479 |
| C-H | N#CC(Br)Cc1[c]cc(F)cc1 + hydrogen atom, [H] | 473 |
| C-C | [CH2]C(Br)C#N + Fc1cc[c]cc1 | 431 |
| C-H | N#C[C](Br)Cc1ccc(F)cc1 + hydrogen atom, [H] | 378 |
| C-H | N#CC(Br)[CH]c1ccc(F)cc1 + hydrogen atom, [H] | 369 |
| C-C | N#C[CH]Br + [CH2]c1ccc(F)cc1 | 295 |
| C-Br | N#C[CH]Cc1ccc(F)cc1 + bromine atom, [Br] | 248 |

**CS(=O)(=O)C1CCC(CCO)C1=O**

| bond | radicals formed | bond dissociation enthalpy (kJ/mol) |
| --- | --- | --- |
| O-H | CS(=O)(=O)C1CCC(CC[O])C1=O + hydrogen atom, [H] | 440 |
| C-H | [CH2]S(=O)(=O)C1CCC(CCO)C1=O + hydrogen atom, [H] | 435 |
| C-H | CS(=O)(=O)C1CCC([CH]CO)C1=O + hydrogen atom, [H] | 413 |
| C-H | CS(=O)(=O)C1[CH]CC(CCO)C1=O + hydrogen atom, [H] | 408 |
| C-H | CS(=O)(=O)C1C[CH]C(CCO)C1=O + hydrogen atom, [H] | 408 |
| C-O | [CH2]CC1CCC(S(C)(=O)=O)C1=O + hydroxyl radical, [OH] | 397 |
| C-H | CS(=O)(=O)[C]1CCC(CCO)C1=O + hydrogen atom, [H] | 392 |
| C-H | CS(=O)(=O)C1CCC(C[CH]O)C1=O + hydrogen atom, [H] | 388 |
| C-C | [CH2]C1CCC(S(C)(=O)=O)C1=O + [CH2]O | 368 |
| C-H | CS(=O)(=O)C1CC[C](CCO)C1=O + hydrogen atom, [H] | 357 |
| C-C | CS(=O)(=O)C1CC[CH]C1=O + [CH2]CO | 340 |
| C-S | methyl radical, [CH3] + O=C1C(CCO)CCC1[S](=O)=O | 307 |
| C-S | C[S](=O)=O + O=C1[CH]CCC1CCO | 262 |

**CCCC(=O)NCS**

| bond | radicals formed | bond dissociation enthalpy (kJ/mol) |
| --- | --- | --- |
| N-H | CCCC(=O)[N]CS + hydrogen atom, [H] | 450 |
| C-H | [CH2]CCC(=O)NCS + hydrogen atom, [H] | 425 |
| C-H | C[CH]CC(=O)NCS + hydrogen atom, [H] | 416 |
| C-N | CCC[C]=O + [NH]CS | 404 |
| C-H | CC[CH]C(=O)NCS + hydrogen atom, [H] | 394 |
| C-H | CCCC(=O)N[CH]S + hydrogen atom, [H] | 386 |
| C-N | CCCC([NH])=O + [CH2]S | 379 |
| C-C | methyl radical, [CH3] + [CH2]CC(=O)NCS | 376 |
| C-C | [CH2]CC + O=[C]NCS | 374 |
| S-H | CCCC(=O)NC[S] + hydrogen atom, [H] | 370 |
| C-C | ethyl radical, [CH2]C + [CH2]C(=O)NCS | 359 |
| C-S | [CH2]NC(=O)CCC + sulfanyl radical, [SH] | 290 |

**O=Cc1ccc2ccc(Cl)cc2n1**

| bond | radicals formed | bond dissociation enthalpy (kJ/mol) |
| --- | --- | --- |
| C-H | O=Cc1ccc2ccc(Cl)[c]c2n1 + hydrogen atom, [H] | 489 |
| C-H | O=Cc1[c]cc2ccc(Cl)cc2n1 + hydrogen atom, [H] | 483 |
| C-H | O=Cc1ccc2c[c]c(Cl)cc2n1 + hydrogen atom, [H] | 481 |
| C-H | O=Cc1ccc2[c]cc(Cl)cc2n1 + hydrogen atom, [H] | 474 |
| C-H | O=Cc1c[c]c2ccc(Cl)cc2n1 + hydrogen atom, [H] | 472 |
| C-Cl | O=Cc1ccc2cc[c]cc2n1 + chlorine atom, [Cl] | 404 |
| C-H | O=[C]c1ccc2ccc(Cl)cc2n1 + hydrogen atom, [H] | 392 |
| C-C | formyl radical, [CH]=O + Clc1ccc2cc[c]nc2c1 | 389 |

**CC(=O)C(O)C=CC(=O)[Si](C)(C)C**

| bond | radicals formed | bond dissociation enthalpy (kJ/mol) |
| --- | --- | --- |
| C-H | CC(=O)C(O)[C]=CC(=O)[Si](C)(C)C + hydrogen atom, [H] | 452 |
| O-H | CC(=O)C([O])C=CC(=O)[Si](C)(C)C + hydrogen atom, [H] | 449 |
| C-H | CC(=O)C(O)C=[C]C(=O)[Si](C)(C)C + hydrogen atom, [H] | 442 |
| C-H | [CH2][Si](C)(C)C(=O)C=CC(O)C(C)=O + hydrogen atom, [H] | 419 |
| C-H | [CH2]C(=O)C(O)C=CC(=O)[Si](C)(C)C + hydrogen atom, [H] | 402 |
| C-Si | CC(=O)C(O)C=CC(=O)[Si](C)C + methyl radical, [CH3] | 375 |
| C-C | methyl radical, [CH3] + C[Si](C)(C)C(=O)C=CC(O)[C]=O | 372 |
| C-C | [CH]=CC(O)C(C)=O + C[Si](C)(C)[C]=O | 366 |
| C-C | CC(=O)[CH]O + [CH]=CC(=O)[Si](C)(C)C | 342 |
| C-O | CC(=O)[CH]C=CC(=O)[Si](C)(C)C + hydroxyl radical, [OH] | 324 |
| C-Si | CC(=O)C(O)C=C[C]=O + C[Si](C)C | 323 |
| C-H | CC(=O)[C](O)C=CC(=O)[Si](C)(C)C + hydrogen atom, [H] | 272 |
| C-C | acetyl radical, C[C]=O + C[Si](C)(C)C(=O)C=C[CH]O | 215 |

**COC(N)C(=O)NC[N+](=O)[O-]**

| bond | radicals formed | bond dissociation enthalpy (kJ/mol) |
| --- | --- | --- |
| N-H | COC(N)C(=O)[N]C[N+](=O)[O-] + hydrogen atom, [H] | 476 |
| N-H | COC([NH])C(=O)NC[N+](=O)[O-] + hydrogen atom, [H] | 426 |
| C-N | COC(N)C([NH])=O + [CH2][N+](=O)[O-] | 418 |
| C-N | COC(N)[C]=O + [NH]C[N+](=O)[O-] | 413 |
| C-H | [CH2]OC(N)C(=O)NC[N+](=O)[O-] + hydrogen atom, [H] | 409 |
| C-H | COC(N)C(=O)N[CH][N+](=O)[O-] + hydrogen atom, [H] | 375 |
| C-C | CO[CH]N + O=[C]NC[N+](=O)[O-] | 363 |
| C-O | methyl radical, [CH3] + NC([O])C(=O)NC[N+](=O)[O-] | 357 |
| C-H | CO[C](N)C(=O)NC[N+](=O)[O-] + hydrogen atom, [H] | 347 |
| C-N | CO[CH]C(=O)NC[N+](=O)[O-] + amino radical, [NH2] | 335 |
| C-O | methoxy radical, C[O] + N[CH]C(=O)NC[N+](=O)[O-] | 301 |
| C-N | [CH2]NC(=O)C(N)OC + O=[N+][O-] | 230 |

**CC(=O)Nc1cccc2cc([N+](=O)[O-])[nH]c12**

| bond | radicals formed | bond dissociation enthalpy (kJ/mol) |
| --- | --- | --- |
| C-H | CC(=O)Nc1cccc2[c]c([N+](=O)[O-])[nH]c12 + hydrogen atom, [H] | 510 |
| C-H | CC(=O)Nc1cc[c]c2cc([N+](=O)[O-])[nH]c12 + hydrogen atom, [H] | 479 |
| C-H | CC(=O)Nc1c[c]cc2cc([N+](=O)[O-])[nH]c12 + hydrogen atom, [H] | 475 |
| C-H | CC(=O)Nc1[c]ccc2cc([N+](=O)[O-])[nH]c12 + hydrogen atom, [H] | 475 |
| C-N | CC([NH])=O + O=[N+]([O-])c1cc2ccc[c]c2[nH]1 | 473 |
| C-H | [CH2]C(=O)Nc1cccc2cc([N+](=O)[O-])[nH]c12 + hydrogen atom, [H] | 410 |
| N-H | CC(=O)[N]c1cccc2cc([N+](=O)[O-])[nH]c12 + hydrogen atom, [H] | 390 |
| N-H | CC(=O)Nc1cccc2c1[N]C([N+](=O)[O-])=C2 + hydrogen atom, [H] | 380 |
| C-C | methyl radical, [CH3] + O=[C]Nc1cccc2cc([N+](=O)[O-])[nH]c12 | 378 |
| C-N | acetyl radical, C[C]=O + [NH]c1cccc2cc([N+](=O)[O-])[nH]c12 | 336 |
| C-N | CC(=O)Nc1cccc2c[c][nH]c12 + O=[N+][O-] | 327 |

**COCC(=O)c1cccc(NC(C)=O)c1**

| bond | radicals formed | bond dissociation enthalpy (kJ/mol) |
| --- | --- | --- |
| C-H | COCC(=O)c1cc[c]c(NC(C)=O)c1 + hydrogen atom, [H] | 475 |
| C-H | COCC(=O)c1c[c]cc(NC(C)=O)c1 + hydrogen atom, [H] | 472 |
| C-H | COCC(=O)c1[c]c(NC(C)=O)ccc1 + hydrogen atom, [H] | 472 |
| C-H | COCC(=O)c1[c]ccc(NC(C)=O)c1 + hydrogen atom, [H] | 470 |
| C-N | COCC(=O)c1c[c]ccc1 + CC([NH])=O | 461 |
| C-H | [CH2]C(=O)Nc1cccc(C(=O)COC)c1 + hydrogen atom, [H] | 410 |
| C-C | COC[C]=O + CC(=O)Nc1c[c]ccc1 | 408 |
| N-H | COCC(=O)c1cccc([N]C(C)=O)c1 + hydrogen atom, [H] | 407 |
| C-H | [CH2]OCC(=O)c1cccc(NC(C)=O)c1 + hydrogen atom, [H] | 405 |
| C-C | COCC(=O)c1cccc(N[C]=O)c1 + methyl radical, [CH3] | 369 |
| C-H | CO[CH]C(=O)c1cccc(NC(C)=O)c1 + hydrogen atom, [H] | 355 |
| C-N | COCC(=O)c1cccc([NH])c1 + acetyl radical, C[C]=O | 351 |
| C-O | methyl radical, [CH3] + CC(=O)Nc1cccc(C(=O)C[O])c1 | 350 |
| C-C | [CH2]OC + CC(=O)Nc1cccc([C]=O)c1 | 329 |
| C-O | methoxy radical, C[O] + [CH2]C(=O)c1cccc(NC(C)=O)c1 | 323 |